Bond strengths, calculated (gas phase, 298.15 K, from a machine-learned potential, ±0.5 kcal/mol):

CSc1oc(Br)cc1C

{"bond": "C-S", "radicals_formed": "methyl radical, [CH3] + Cc1cc(Br)oc1[S]", "bond_dissociation_enthalpy_kcal_per_mol": 58.5}
{"bond": "C-Br", "radicals_formed": "CSc1o[c]cc1C + bromine atom, [Br]", "bond_dissociation_enthalpy_kcal_per_mol": 85.4}
{"bond": "C-H", "radicals_formed": "[CH2]c1cc(Br)oc1SC + hydrogen atom, [H]", "bond_dissociation_enthalpy_kcal_per_mol": 90.1}
{"bond": "C-S", "radicals_formed": "C[S] + Cc1[c]oc(Br)c1", "bond_dissociation_enthalpy_kcal_per_mol": 95.5}
{"bond": "C-H", "radicals_formed": "[CH2]Sc1oc(Br)cc1C + hydrogen atom, [H]", "bond_dissociation_enthalpy_kcal_per_mol": 96.0}
{"bond": "C-C", "radicals_formed": "CSc1[c]cc(Br)o1 + methyl radical, [CH3]", "bond_dissociation_enthalpy_kcal_per_mol": 111.9}
{"bond": "C-H", "radicals_formed": "CSc1oc(Br)[c]c1C + hydrogen atom, [H]", "bond_dissociation_enthalpy_kcal_per_mol": 120.5}

CC(C)(C)C(N)C(=O)NCBr

{"bond": "C-Br", "radicals_formed": "[CH2]NC(=O)C(N)C(C)(C)C + bromine atom, [Br]", "bond_dissociation_enthalpy_kcal_per_mol": 64.7}
{"bond": "C-C", "radicals_formed": "tert-butyl radical, C[C](C)C + N[CH]C(=O)NCBr", "bond_dissociation_enthalpy_kcal_per_mol": 73.6}
{"bond": "C-C", "radicals_formed": "CC(C)(C)[CH]N + O=[C]NCBr", "bond_dissociation_enthalpy_kcal_per_mol": 84.3}
{"bond": "C-N", "radicals_formed": "CC(C)(C)[CH]C(=O)NCBr + amino radical, [NH2]", "bond_dissociation_enthalpy_kcal_per_mol": 84.5}
{"bond": "C-C", "radicals_formed": "methyl radical, [CH3] + C[C](C)C(N)C(=O)NCBr", "bond_dissociation_enthalpy_kcal_per_mol": 85.2}
{"bond": "C-H", "radicals_formed": "CC(C)(C)[C](N)C(=O)NCBr + hydrogen atom, [H]", "bond_dissociation_enthalpy_kcal_per_mol": 85.7}
{"bond": "C-H", "radicals_formed": "CC(C)(C)C(N)C(=O)N[CH]Br + hydrogen atom, [H]", "bond_dissociation_enthalpy_kcal_per_mol": 96.0}
{"bond": "C-N", "radicals_formed": "CC(C)(C)C(N)[C]=O + [NH]CBr", "bond_dissociation_enthalpy_kcal_per_mol": 97.7}
{"bond": "C-N", "radicals_formed": "CC(C)(C)C(N)C([NH])=O + [CH2]Br", "bond_dissociation_enthalpy_kcal_per_mol": 97.9}
{"bond": "N-H", "radicals_formed": "CC(C)(C)C([NH])C(=O)NCBr + hydrogen atom, [H]", "bond_dissociation_enthalpy_kcal_per_mol": 100.7}
{"bond": "C-H", "radicals_formed": "[CH2]C(C)(C)C(N)C(=O)NCBr + hydrogen atom, [H]", "bond_dissociation_enthalpy_kcal_per_mol": 101.1}
{"bond": "N-H", "radicals_formed": "CC(C)(C)C(N)C(=O)[N]CBr + hydrogen atom, [H]", "bond_dissociation_enthalpy_kcal_per_mol": 110.7}

CS(=O)(=O)c1cccnc1C(N)=O

{"bond": "C-S", "radicals_formed": "methyl radical, [CH3] + NC(=O)c1ncccc1[S](=O)=O", "bond_dissociation_enthalpy_kcal_per_mol": 71.3}
{"bond": "C-S", "radicals_formed": "C[S](=O)=O + NC(=O)c1[c]cccn1", "bond_dissociation_enthalpy_kcal_per_mol": 79.1}
{"bond": "C-C", "radicals_formed": "CS(=O)(=O)c1[c]nccc1 + N[C]=O", "bond_dissociation_enthalpy_kcal_per_mol": 96.0}
{"bond": "C-N", "radicals_formed": "CS(=O)(=O)c1cccnc1[C]=O + amino radical, [NH2]", "bond_dissociation_enthalpy_kcal_per_mol": 102.9}
{"bond": "C-H", "radicals_formed": "[CH2]S(=O)(=O)c1cccnc1C(N)=O + hydrogen atom, [H]", "bond_dissociation_enthalpy_kcal_per_mol": 103.9}
{"bond": "C-H", "radicals_formed": "CS(=O)(=O)c1cc[c]nc1C(N)=O + hydrogen atom, [H]", "bond_dissociation_enthalpy_kcal_per_mol": 108.5}
{"bond": "C-H", "radicals_formed": "CS(=O)(=O)c1c[c]cnc1C(N)=O + hydrogen atom, [H]", "bond_dissociation_enthalpy_kcal_per_mol": 114.2}
{"bond": "C-H", "radicals_formed": "CS(=O)(=O)c1[c]ccnc1C(N)=O + hydrogen atom, [H]", "bond_dissociation_enthalpy_kcal_per_mol": 114.6}
{"bond": "N-H", "radicals_formed": "CS(=O)(=O)c1cccnc1C([NH])=O + hydrogen atom, [H]", "bond_dissociation_enthalpy_kcal_per_mol": 115.6}